# Computed geometry (gas phase, Å, at the energy minimum)

## COc1cc(CN)nc(C(C)=O)c1, C9H12N2O2

25
C9H12N2O2
C -1.36 0.53 3.63
O -0.17 0.90 2.95
C -0.08 0.57 1.65
C 1.09 0.95 0.98
C 1.23 0.63 -0.36
C 2.46 1.05 -1.14
N 3.04 0.00 -1.97
N 0.30 -0.04 -1.05
C -0.80 -0.40 -0.40
C -1.84 -1.16 -1.18
C -1.55 -1.44 -2.63
O -2.87 -1.52 -0.64
C -1.05 -0.13 0.94
H -2.23 1.01 3.17
H -1.49 -0.55 3.62
H -1.24 0.88 4.65
H 1.85 1.48 1.52
H 3.22 1.41 -0.45
H 2.19 1.88 -1.78
H 2.31 -0.38 -2.56
H 3.36 -0.76 -1.39
H -0.62 -1.99 -2.72
H -2.38 -2.00 -3.05
H -1.41 -0.50 -3.17
H -1.98 -0.47 1.37

Rotational constants (GHz): 0.830, 0.699, 0.388

## COc1cc(F)nc(C2CC2)c1, C9H10FNO

22
C9H10FNO
C -2.94 2.64 -0.23
O -2.47 1.35 -0.60
C -1.24 1.00 -0.16
C -0.43 1.80 0.62
C 0.80 1.25 0.98
F 1.60 2.01 1.73
N 1.26 0.08 0.67
C 0.45 -0.70 -0.10
C 0.97 -2.03 -0.46
C 2.44 -2.20 -0.72
C 1.84 -2.77 0.52
C -0.79 -0.28 -0.52
H -2.29 3.42 -0.63
H -3.00 2.73 0.86
H -3.92 2.73 -0.66
H -0.69 2.80 0.95
H 0.29 -2.63 -1.06
H 2.73 -2.88 -1.51
H 3.05 -1.32 -0.61
H 1.71 -3.84 0.59
H 2.05 -2.26 1.45
H -1.42 -0.91 -1.13

Rotational constants (GHz): 1.631, 0.607, 0.460

## COc1cc(F)nc([N+](=O)[O-])c1, C6H5FN2O3

17
C6H5FN2O3
C -1.16 -1.36 2.07
O -1.59 -1.15 0.73
C -0.79 -0.43 -0.06
C -1.23 -0.23 -1.37
C -0.41 0.52 -2.20
F -0.80 0.72 -3.45
N 0.74 1.06 -1.87
C 1.11 0.84 -0.62
N 2.42 1.45 -0.24
O 2.79 1.25 0.91
O 3.01 2.10 -1.08
C 0.43 0.13 0.34
H -1.93 -1.96 2.54
H -0.21 -1.91 2.09
H -1.05 -0.42 2.60
H -2.16 -0.64 -1.72
H 0.84 0.02 1.32

Rotational constants (GHz): 1.134, 0.821, 0.478

## COc1cc([N+](=O)[O-])cc(N(C)C)n1, C8H11N3O3

25
C8H11N3O3
C 1.26 0.14 3.25
O 0.93 -1.08 2.61
C 0.42 -0.99 1.37
C 0.10 -2.20 0.74
C -0.41 -2.07 -0.53
N -0.77 -3.30 -1.27
O -1.20 -3.16 -2.41
O -0.60 -4.37 -0.71
C -0.61 -0.85 -1.15
C -0.26 0.29 -0.41
N -0.45 1.55 -0.90
C 0.21 2.66 -0.24
C -0.76 1.71 -2.31
N 0.26 0.20 0.83
H 2.01 0.69 2.68
H 1.65 -0.14 4.22
H 0.38 0.77 3.36
H 0.25 -3.15 1.22
H -1.00 -0.82 -2.15
H -0.20 3.59 -0.63
H 0.03 2.61 0.83
H 1.29 2.65 -0.40
H -1.67 1.17 -2.56
H -0.92 2.76 -2.51
H 0.05 1.35 -2.96

Rotational constants (GHz): 0.832, 0.566, 0.339

## CS(=O)(=O)c1cc(C(N)=O)cc(S)n1, C7H8N2O3S2

22
C7H8N2O3S2
C -2.92 0.73 1.56
S -1.94 -0.71 1.37
O -2.55 -1.57 0.40
O -1.60 -1.21 2.66
C -0.45 -0.08 0.60
C 0.02 -0.68 -0.54
C 1.22 -0.20 -1.07
C 1.87 -0.75 -2.31
N 1.46 -1.99 -2.69
O 2.70 -0.11 -2.92
C 1.84 0.87 -0.45
C 1.26 1.41 0.71
S 2.06 2.76 1.49
N 0.13 0.94 1.23
H -3.13 1.16 0.58
H -2.39 1.43 2.20
H -3.84 0.40 2.03
H -0.56 -1.48 -1.00
H 0.94 -2.58 -2.06
H 1.94 -2.41 -3.46
H 2.76 1.26 -0.85
H 1.18 2.82 2.50

Rotational constants (GHz): 0.650, 0.417, 0.270

## CS(=O)(=O)c1cc(F)nc(C#N)c1, C7H5FN2O2S

18
C7H5FN2O2S
C 0.85 -2.48 -0.57
S -0.75 -1.75 -0.49
O -1.24 -1.60 -1.83
O -1.51 -2.43 0.51
C -0.41 -0.11 0.12
C -0.46 0.13 1.48
C -0.18 1.43 1.88
F -0.22 1.71 3.17
N 0.11 2.43 1.09
C 0.14 2.17 -0.23
C 0.45 3.27 -1.10
N 0.69 4.13 -1.83
C -0.11 0.91 -0.77
H 0.70 -3.49 -0.95
H 1.28 -2.51 0.43
H 1.48 -1.91 -1.25
H -0.71 -0.64 2.19
H -0.11 0.75 -1.84

Rotational constants (GHz): 1.068, 0.500, 0.369